Distorted molecules, computed positions (Å), relaxed positions (Å), forces (eV/Å, ±0.009) and work on the way back, half of force times distance (eV). Atoms in the order of the SMILES, hydrogens last

C#CCOC(=O)OCC(N)=O:

18
positions, relaxed positions, forces, work
C 1.51 3.65 -1.18 1.51 3.66 -1.18 0.15 2.54 0.83 0.01
C 1.54 2.54 -1.60 1.50 2.53 -1.59 -0.24 -1.92 -0.41 0.01
C 1.49 1.16 -2.06 1.48 1.16 -2.08 0.23 0.54 -2.16 0.02
O 0.40 0.44 -1.54 0.41 0.40 -1.52 0.19 -1.06 1.38 0.04
C 0.69 -0.09 -0.29 0.65 -0.06 -0.29 -2.04 1.52 -1.85 0.06
O 1.69 0.08 0.30 1.68 0.04 0.32 1.37 -0.38 0.87 0.01
O -0.44 -0.65 0.12 -0.45 -0.68 0.14 0.13 -0.72 1.01 0.02
C -0.33 -1.25 1.46 -0.33 -1.26 1.45 -0.44 -0.47 -1.55 0.01
C -1.63 -1.91 1.83 -1.64 -1.91 1.84 0.20 -0.44 1.20 0.01
N -2.63 -1.80 0.94 -2.66 -1.80 0.96 -0.66 -1.38 2.17 0.03
O -1.70 -2.50 2.91 -1.71 -2.49 2.90 -0.10 0.65 -1.34 0.01
H 1.55 4.66 -0.83 1.52 4.66 -0.82 -0.08 -0.38 -0.11 0.00
H 1.31 1.17 -3.17 1.30 1.14 -3.15 0.23 -0.04 1.04 0.01
H 2.44 0.69 -1.88 2.43 0.67 -1.87 0.09 -0.29 0.14 0.00
H 0.43 -2.01 1.43 0.46 -2.01 1.46 0.28 -0.12 0.13 0.01
H -0.09 -0.51 2.17 -0.09 -0.49 2.18 0.31 0.78 0.69 0.01
H -3.50 -2.26 1.16 -3.53 -2.23 1.18 0.02 0.07 -0.07 0.00
H -2.53 -1.34 0.10 -2.53 -1.33 0.08 0.37 1.12 -1.98 0.03

Sum of the work: 0.29 eV. Energy above the relaxed shape: 0.29 eV

C#CCC(=O)SC[C@H]1CO1:

18
positions, relaxed positions, forces, work
C -1.24 2.46 -2.19 -1.23 2.53 -2.26 -0.88 0.41 -2.50 0.10
C -0.67 2.63 -1.15 -0.73 2.57 -1.16 -0.05 -0.72 -0.58 0.03
C -0.06 2.62 0.13 -0.12 2.59 0.16 -0.63 -2.49 1.62 0.08
C 0.36 1.18 0.67 0.29 1.18 0.58 -0.52 0.15 -1.73 0.10
O 1.48 0.75 0.55 1.43 0.79 0.51 -0.20 0.41 0.45 0.00
S -1.04 0.17 1.18 -1.06 0.21 1.19 0.45 0.29 -0.04 0.00
C -0.18 -1.42 1.41 -0.21 -1.36 1.46 -2.38 0.55 4.18 0.16
C -0.15 -2.23 0.22 -0.16 -2.19 0.22 -4.15 -0.21 -0.98 0.02
C 0.98 -2.19 -0.56 1.04 -2.21 -0.62 4.18 1.27 -4.74 0.25
O 0.78 -3.26 0.26 0.74 -3.30 0.27 0.16 -2.38 1.47 0.05
H -1.67 2.51 -3.22 -1.67 2.51 -3.22 0.54 -0.23 1.60 0.00
H 0.78 3.20 0.18 0.77 3.20 0.16 1.95 1.43 0.12 -0.01
H -0.80 2.96 0.82 -0.83 2.99 0.89 -0.58 0.65 0.90 0.05
H 0.80 -1.18 1.80 0.80 -1.15 1.82 0.31 -0.14 -0.07 0.00
H -0.81 -1.91 2.31 -0.77 -1.87 2.24 1.44 0.85 -2.05 0.12
H -1.15 -2.43 -0.32 -1.12 -2.42 -0.24 1.42 0.08 1.10 0.07
H 1.84 -1.52 -0.38 1.88 -1.60 -0.34 -0.54 -0.23 0.51 0.01
H 0.99 -2.46 -1.64 0.95 -2.46 -1.67 -0.54 0.30 0.75 0.00

Sum of the work: 1.01 eV. Energy above the relaxed shape: 1.01 eV

CC#C[SiH2]CS(C)(=O)=O:

19
positions, relaxed positions, forces, work
C 2.72 -2.07 0.94 2.70 -2.07 0.91 -1.08 0.92 -2.36 0.05
C 1.34 -1.53 0.96 1.35 -1.54 0.98 -2.31 0.75 0.72 -0.01
C 0.17 -1.10 1.06 0.22 -1.10 1.04 5.04 -1.69 -0.54 0.13
Si -1.44 -0.46 1.17 -1.48 -0.46 1.19 -2.18 0.72 0.58 0.05
C -1.98 0.48 -0.35 -1.99 0.47 -0.37 -0.49 -0.79 -1.26 0.02
S -1.03 1.87 -0.77 -1.03 1.91 -0.76 -0.70 0.14 -0.11 0.00
C 0.40 1.24 -1.52 0.42 1.26 -1.53 1.24 1.39 -0.48 0.03
O -1.74 2.63 -1.74 -1.74 2.67 -1.75 -0.29 0.32 -0.80 0.01
O -0.69 2.49 0.45 -0.65 2.53 0.47 0.78 0.71 1.31 0.04
H 2.81 -2.67 0.01 2.83 -2.68 0.02 0.13 0.25 0.56 0.00
H 2.91 -2.69 1.76 2.91 -2.69 1.78 0.24 -0.79 1.31 0.01
H 3.44 -1.26 0.88 3.43 -1.26 0.88 0.01 -0.10 0.16 0.00
H -2.39 -1.58 1.26 -2.40 -1.61 1.30 -0.08 -0.11 0.07 0.00
H -1.63 0.43 2.34 -1.61 0.41 2.36 0.12 -0.16 -0.12 0.00
H -2.99 0.89 -0.22 -3.00 0.87 -0.21 0.39 -0.23 0.04 0.00
H -1.99 -0.16 -1.27 -2.03 -0.17 -1.25 -0.16 0.29 0.75 0.01
H 0.13 0.76 -2.44 0.13 0.76 -2.45 -0.08 -0.21 -0.39 0.00
H 1.04 2.15 -1.74 1.04 2.12 -1.75 -0.80 -1.11 0.25 0.02
H 0.92 0.58 -0.86 0.92 0.58 -0.85 0.22 -0.33 0.32 0.00

Sum of the work: 0.37 eV. Energy above the relaxed shape: 0.36 eV